## Reaction enthalpies from bond strengths (calculated, gas phase, 298.15 K, bond dissociation enthalpies in kJ/mol, ±1.9 kJ/mol)

O=CCC(O)CC(=O)O + hydrogen bromide, Br → O=CCBr + O=C(O)CCO; broken C-C in O=CCC(O)CC(=O)O 335, Br-H in hydrogen bromide, Br 365; formed C-Br in O=CCBr 256, C-H in O=C(O)CCO 398; ΔH 700 - 654 = 46 kJ/mol

O=CCC(O)CO + hydrogen sulfide, S → O=CCS + ethylene glycol, OCCO; broken C-C in O=CCC(O)CO 340, S-H in hydrogen sulfide, S 380; formed C-S in O=CCS 281, C-H in ethylene glycol, OCCO 395; ΔH 720 - 676 = 44 kJ/mol

O=CCC(O)Cl + hydrogen, [H][H] → OCCl + acetaldehyde, CC=O; broken C-C in O=CCC(O)Cl 340, H-H in hydrogen, [H][H] 435; formed C-H in OCCl 399, C-H in acetaldehyde, CC=O 399; ΔH 775 - 798 = -23 kJ/mol